**Conformers, calculated (gas phase, atoms numbered as in the SMILES, hydrogens last, ±0.1 kcal/mol)**

**FC(F)c1cccnc1-c1ccc(Cl)cc1**

| conformer | shape | relative energy (kcal/mol) |
| --- | --- | --- |
| 1 | F1-C2-C4-C5 84°; N8-C9-C10-C11 42° | 0.00 |
| 2 | F1-C2-C4-C5 101°; N8-C9-C10-C11 43° | 2.84 |

**FC(F)c1cccnc1C(F)(F)F**

| conformer | shape | relative energy (kcal/mol) |
| --- | --- | --- |
| 1 | F1-C2-C4-C5 1°; N8-C9-C10-F11 28° | 0.00 |
| 2 | F1-C2-C4-C5 104°; N8-C9-C10-F11 -22° | 2.57 |

**FC(F)c1cccnc1Cc1ccccc1**

| conformer | shape | relative energy (kcal/mol) |
| --- | --- | --- |
| 1 | F1-C2-C4-C5 -109°; N8-C9-C10-C11 -104°; C9-C10-C11-C12 48° | 0.00 |
| 2 | F1-C2-C4-C5 115°; N8-C9-C10-C11 110°; C9-C10-C11-C12 133° | 0.00 |
| 3 | F1-C2-C4-C5 123°; N8-C9-C10-C11 -76°; C9-C10-C11-C12 69° | 1.52 |
| 4 | F1-C2-C4-C5 8°; N8-C9-C10-C11 67°; C9-C10-C11-C12 93° | 1.53 |

**FC(F)c1ncccc1-c1ccccc1**

| conformer | shape | relative energy (kcal/mol) |
| --- | --- | --- |
| 1 | F1-C2-C4-N5 -136°; C8-C9-C10-C11 56° | 0.00 |
| 2 | F1-C2-C4-N5 -37°; C8-C9-C10-C11 52° | 0.79 |

**FCc1cccnc1-c1ccco1**

| conformer | shape | relative energy (kcal/mol) |
| --- | --- | --- |
| 1 | F1-C2-C3-C4 0°; N7-C8-C9-C10 -1° | 0.00 |
| 2 | F1-C2-C3-C4 104°; N7-C8-C9-C10 -2° | 1.75 |
| 3 | F1-C2-C3-C4 -99°; N7-C8-C9-C10 150° | 2.30 |

**FCc1cccnc1-c1cccs1**

| conformer | shape | relative energy (kcal/mol) |
| --- | --- | --- |
| 1 | F1-C2-C3-C4 -99°; N7-C8-C9-C10 155° | 0.00 |
| 2 | F1-C2-C3-C4 -10°; N7-C8-C9-C10 21° | 1.93 |
| 3 | F1-C2-C3-C4 97°; N7-C8-C9-C10 28° | 2.22 |